## Effects of one substituent, computed (gas phase, 298.15 K, from a machine-learned potential, ±0.5 kcal/mol)

### Bond dissociation enthalpy

substituent,molecule,product,bond dissociation enthalpy (kcal/mol)
tert-butyl,CC(C)(C)CC(=O)CBr,CC(C)(C)CC(=O)[CH]Br + [H],90.8
methyl,CCC(=O)CBr,CCC(=O)[CH]Br + [H],90.8
amino,NCC(=O)CBr,NCC(=O)[CH]Br + [H],90.9
carbamoyl,NC(=O)CC(=O)CBr,NC(=O)CC(=O)[CH]Br + [H],91.1
4-cyanophenyl,N#Cc1ccc(CC(=O)CBr)cc1,N#Cc1ccc(CC(=O)[CH]Br)cc1 + [H],91.2
bromo,O=C(CBr)CBr,O=C([CH]Br)CBr + [H],91.4
cyclopropyl,O=C(CBr)CC1CC1,O=C([CH]Br)CC1CC1 + [H],91.4
formyl,O=CCC(=O)CBr,O=CCC(=O)[CH]Br + [H],91.9

substituent,molecule,product,bond dissociation enthalpy (kcal/mol)
phenyl,O=C(NCc1ccccc1)NCC(F)(F)F,O=C([N]CC(F)(F)F)NCc1ccccc1 + [H],102.7
vinyl,C=CCNC(=O)NCC(F)(F)F,C=CCNC(=O)[N]CC(F)(F)F + [H],102.8
methylthio,CSCNC(=O)NCC(F)(F)F,CSCNC(=O)[N]CC(F)(F)F + [H],103.4
carbamoyl,NC(=O)CNC(=O)NCC(F)(F)F,NC(=O)CNC(=O)[N]CC(F)(F)F + [H],103.4
acetyl,CC(=O)CNC(=O)NCC(F)(F)F,CC(=O)CNC(=O)[N]CC(F)(F)F + [H],103.5
chloro,O=C(NCCl)NCC(F)(F)F,O=C([N]CC(F)(F)F)NCCl + [H],104.3
acetamido,CC(=O)NCNC(=O)NCC(F)(F)F,CC(=O)NCNC(=O)[N]CC(F)(F)F + [H],104.8
methylsulfonyl,CS(=O)(=O)CNC(=O)NCC(F)(F)F,CS(=O)(=O)CNC(=O)[N]CC(F)(F)F + [H],105.3

### Proton affinity

substituent,molecule,product,proton affinity (kcal/mol)
methylsulfonyl,C=C(C)c1cc(S(C)(=O)=O)[nH]n1,C=C(C)c1cc(S(C)(=O)=O)[nH][nH+]1,210.8
4-cyanophenyl,C=C(C)c1cc(-c2ccc(C#N)cc2)[nH]n1,C=C(C)c1cc(-c2ccc(C#N)cc2)[nH][nH+]1,217.4
H,C=C(C)c1cc[nH]n1,C=C(C)c1cc[nH][nH+]1,218.4
4-pyridyl,C=C(C)c1cc(-c2ccncc2)[nH]n1,C=C(C)c1cc(-c2ccncc2)[nH][nH+]1,218.5
dihydroxyboryl,C=C(C)c1cc(B(O)O)[nH]n1,C=C(C)c1cc(B(O)O)[nH][nH+]1,221.8
cyclopropyl,C=C(C)c1cc(C2CC2)[nH]n1,C=C(C)c1cc(C2CC2)[nH][nH+]1,225.2